Geometry, computed (gas phase, Å, at the energy minimum):

**C=CCC(=O)/C=C(/O)OC(F)(F)F, C7H7F3O3**

Rotational constants (GHz): 1.185, 0.602, 0.452

20
C=CCC(=O)/C=C(/O)OC(F)(F)F
C -0.867 1.036 0.935
C -0.567 -1.586 -0.798
C 1.873 -1.122 -1.157
F 0.109 3.500 -0.335
H -0.720 -0.719 -1.436
F 0.999 2.128 -1.717
H -1.733 -0.277 2.271
C -1.290 -0.186 1.288
H 2.912 -1.341 -0.957
C 0.900 -1.810 -0.564
C -1.278 -1.448 0.534
H -1.004 -2.465 -1.271
F 1.560 2.077 0.362
O -0.896 2.123 1.719
H 1.150 -2.601 0.135
C 0.557 2.265 -0.480
H 1.657 -0.334 -1.865
O -1.806 -2.421 1.042
H -1.128 1.854 2.613
O -0.428 1.329 -0.318

**NN(C(=O)c1cnc2c(c1)[C@H](S(N)(=O)=O)CO2)c1cnccn1, C12H12N6O4S**

Rotational constants (GHz): 0.379, 0.236, 0.162

35
NN(C(=O)c1cnc2c(c1)[C@H](S(N)(=O)=O)CO2)c1cnccn1
N 1.976 3.600 1.508
C -0.605 -2.682 0.245
H 2.909 3.251 1.700
H -2.032 -4.114 1.059
C 1.647 1.068 -2.614
H -0.785 1.855 -0.615
C -1.893 0.839 2.036
S -0.041 -2.470 -1.443
N 2.571 1.935 -0.600
N -1.134 -1.455 -2.091
H 1.580 3.917 2.390
O 1.220 -1.801 -1.353
H 1.108 -0.391 1.006
C -0.799 -1.368 0.927
H 0.161 -3.316 0.690
C 0.251 2.052 2.091
H -2.383 -3.655 -0.619
H 1.792 0.636 -3.594
H 3.736 1.404 -2.217
O -2.904 -2.269 0.813
C 0.228 1.711 -0.964
C -2.164 -1.212 1.190
C -2.014 -3.299 0.339
C 0.049 -0.328 1.220
C -0.526 0.824 1.775
O 0.084 2.676 3.126
N 0.391 1.195 -2.177
C 2.725 1.473 -1.842
N 1.177 2.477 1.166
H -1.639 -1.876 -2.856
C 1.325 2.029 -0.156
N -2.733 -0.164 1.742
H -0.770 -0.522 -2.282
O -0.174 -3.737 -2.090
H -2.332 1.717 2.491

**C=C(CO/C=C/Br)c1ccc([N+](=O)[O-])cc1, C11H10BrNO3**

Rotational constants (GHz): 0.816, 0.124, 0.111

26
C=C(CO/C=C/Br)c1ccc([N+](=O)[O-])cc1
C -0.788 -0.434 4.156
H 1.101 0.419 3.736
H -2.135 0.826 2.114
C 0.107 0.186 3.384
C 0.120 1.048 -1.874
H -1.539 -0.762 1.606
Br -0.326 -0.931 5.910
O -0.080 0.600 2.111
H -0.310 2.025 -2.041
H 1.421 1.158 -3.592
C 1.299 -1.429 -1.401
C -2.342 1.583 -0.305
H 0.046 -1.538 0.316
C -0.291 0.290 -0.773
C 1.664 -0.658 -2.492
C -1.353 0.316 1.547
N 2.698 -1.160 -3.404
H -2.429 1.875 -1.341
H 1.775 -2.383 -1.237
C -1.358 0.785 0.124
H -1.794 -0.689 3.874
C 1.094 0.581 -2.742
O 3.181 -2.256 -3.163
O 3.011 -0.451 -4.349
C 0.326 -0.943 -0.541
H -3.101 1.941 0.377